Isomers (calculated, isolated molecules, 298.15 K, machine-learned potential, ±1 kJ/mol)

C11H13NO3

{"isomer": "O=[N+]([O-])[C@H]1C[C@@H](Cc2ccccc2)CO1", "relative_enthalpy_kj_per_mol": 2}
{"isomer": "O=[N+]([O-])[C@H]1C[C@H](Cc2ccccc2)CO1", "relative_enthalpy_kj_per_mol": 0}

C10H19NO2

{"isomer": "CO[C@H]1C[C@H]2NCCC[C@@H]2[C@@H]1CO", "relative_enthalpy_kj_per_mol": 14}
{"isomer": "CO[C@H]1C[C@H]2NCCC[C@H]2[C@H]1CO", "relative_enthalpy_kj_per_mol": 12}
{"isomer": "CO[C@H]1C[C@H]2NCCC[C@H]2[C@@H]1CO", "relative_enthalpy_kj_per_mol": 11}
{"isomer": "CO[C@H]1C[C@H]2NCCC[C@@H]2[C@H]1CO", "relative_enthalpy_kj_per_mol": 0}

C10H16O

{"isomer": "C=CC/C(=C/CCO)C1CC1", "relative_enthalpy_kj_per_mol": 4}
{"isomer": "C=CC/C(=C\\CCO)C1CC1", "relative_enthalpy_kj_per_mol": 0}